Relaxed molecules, calculated positions (Å). Atoms in the order of the SMILES, hydrogens last

## C=C[C@H](O/C=C\Cl)c1ccc(Cl)cc1

atom x y z
C1 -1.967 -2.560 0.310
C2 -0.844 -2.175 -0.290
C3 0.140 -1.201 0.283
O4 -0.328 -0.811 1.571
C5 0.532 -0.044 2.276
C6 0.222 0.459 3.470
Cl7 -1.306 0.192 4.211
C8 0.317 -0.001 -0.622
C9 1.496 0.186 -1.333
C10 1.654 1.282 -2.177
C11 0.615 2.194 -2.291
Cl12 0.799 3.566 -3.329
C13 -0.571 2.028 -1.584
C14 -0.716 0.925 -0.755
H15 -2.633 -3.259 -0.173
H16 -2.235 -2.189 1.288
H17 -0.584 -2.549 -1.273
H18 1.111 -1.697 0.395
H19 1.502 0.156 1.840
H20 0.919 1.058 4.029
H21 2.306 -0.525 -1.231
H22 2.568 1.432 -2.730
H23 -1.364 2.753 -1.689
H24 -1.633 0.782 -0.199

Double bonds: C1=C2, C5=C6
Aromatic bonds: C8:C9, C8:C14, C9:C10, C10:C11, C11:C13, C13:C14

## CC(=O)O/C=C\C=C\P(C)C

atom x y z
C1 4.294 -1.447 -1.462
C2 3.983 -0.078 -0.947
O3 4.762 0.822 -0.807
O4 2.654 0.020 -0.651
C5 2.207 1.235 -0.180
C6 0.926 1.384 0.170
C7 -0.077 0.339 0.107
C8 -1.358 0.519 0.470
P9 -2.580 -0.814 0.385
C10 -3.915 0.070 -0.522
C11 -3.278 -0.674 2.082
H12 5.357 -1.527 -1.651
H13 3.981 -2.194 -0.736
H14 3.736 -1.624 -2.380
H15 2.955 2.010 -0.129
H16 0.629 2.361 0.528
H17 0.239 -0.633 -0.252
H18 -1.673 1.498 0.832
H19 -4.126 1.048 -0.089
H20 -4.823 -0.531 -0.494
H21 -3.625 0.197 -1.564
H22 -2.554 -1.048 2.804
H23 -3.534 0.357 2.334
H24 -4.177 -1.288 2.150

Double bonds: C2=O3, C5=C6, C7=C8

## C=CC(=C)CO/C=C\C#CC

atom x y z
C1 -2.466 0.761 0.335
C2 -1.951 -0.475 0.332
C3 -0.911 -0.958 -0.573
C4 -0.451 -2.211 -0.480
C5 -0.410 0.004 -1.614
O6 0.653 -0.515 -2.400
C7 1.914 -0.437 -1.931
C8 2.409 0.005 -0.762
C9 1.731 0.516 0.380
C10 1.217 0.945 1.387
C11 0.560 1.445 2.589
H12 -2.137 1.526 -0.354
H13 -3.239 1.034 1.038
H14 -2.320 -1.201 1.047
H15 0.318 -2.581 -1.140
H16 -0.838 -2.881 0.275
H17 -1.209 0.215 -2.325
H18 -0.107 0.942 -1.151
H19 2.601 -0.809 -2.678
H20 3.487 -0.051 -0.692
H21 0.213 0.619 3.208
H22 -0.305 2.054 2.328
H23 1.244 2.052 3.180

Double bonds: C1=C2, C3=C4, C7=C8
Triple bond: C9#C10